Enthalpies of isomers of C17H29NS (computed, isolated molecules, 298.15 K, ±0.013 eV)

| isomer | relative enthalpy (eV) |
| --- | --- |
| C(=C\[C@H]1CCCC[C@H]2CS[C@@H]21)/[C@@H]1CCCCCNC1 | 0.000 |
| C(=C/[C@H]1CCCC[C@@H]2CS[C@@H]21)/[C@H]1CCCCCNC1 | 0.029 |
| C(=C\[C@H]1CCCC[C@H]2CS[C@@H]21)/[C@H]1CCCCCNC1 | 0.052 |
| C(=C/[C@H]1CCCC[C@@H]2CS[C@H]21)/[C@@H]1CCCCCNC1 | 0.122 |